## Heart cut from copper, Cu40, heated, 1.5 ps at each temperature, computed

temperature (K)	bonds left from before heating	pieces	outcome
300	100%	1	bends but holds
700	100%	1	bends but holds
1100	96%	1	bends but holds
1600	73%	1	rearranges
2200	49%	1	loses its order and draws into a ball